Calculated conformers (gas phase, atoms numbered as in the SMILES, hydrogens last, ±0.4 kJ/mol)

**C[C@@H]1C[C@H](C(=O)CS(N)(=O)=O)C[C@@H]2CCCC[C@@H]21**

| conformer | shape | energy above the lowest (kJ/mol) |
| --- | --- | --- |
| 1 | C3-C4-C5-O6 -107°; C4-C5-C7-S8 104°; C5-C7-S8-N9 66°; C7-S8-N9-H28 75°; C1 on C2 equatorial; C5 on C4 equatorial; C14 on C13 equatorial; C17 on C18 axial; C12 on C13 axial; C2 on C18 equatorial | 0.00 |
| 2 | C3-C4-C5-O6 -14°; C4-C5-C7-S8 122°; C5-C7-S8-N9 64°; C7-S8-N9-H28 -51°; C1 on C2 equatorial; C5 on C4 equatorial; C14 on C13 equatorial; C17 on C18 axial; C12 on C13 axial; C2 on C18 equatorial; hydrogen bond N9-H···O6 2.22 Å | 0.58 |
| 3 | C3-C4-C5-O6 122°; C4-C5-C7-S8 -121°; C5-C7-S8-N9 -64°; C7-S8-N9-H28 -76°; C1 on C2 equatorial; C5 on C4 equatorial; C14 on C13 equatorial; C17 on C18 axial; C12 on C13 axial; C2 on C18 equatorial; hydrogen bond N9-H···O6 2.23 Å | 3.10 |
| 4 | C3-C4-C5-O6 -19°; C4-C5-C7-S8 129°; C5-C7-S8-N9 70°; C7-S8-N9-H28 -74°; C1 on C2 equatorial; C5 on C4 equatorial; C14 on C13 equatorial; C17 on C18 axial; C12 on C13 axial; C2 on C18 equatorial; hydrogen bond N9-H···O6 2.30 Å | 5.85 |
| 5 | C3-C4-C5-O6 -24°; C4-C5-C7-S8 142°; C5-C7-S8-N9 66°; C7-S8-N9-H28 154°; C1 on C2 equatorial; C5 on C4 equatorial; C14 on C13 equatorial; C17 on C18 axial; C12 on C13 axial; C2 on C18 equatorial | 5.87 |

**O=C(CBr)NCC(F)(F)F**

| conformer | shape | energy above the lowest (kJ/mol) |
| --- | --- | --- |
| 1 | O1-C2-C3-Br4 178°; O1-C2-N5-C6 2°; C2-N5-C6-C7 108°; N5-C6-C7-F8 59° | 0.00 |
| 2 | O1-C2-C3-Br4 -107°; O1-C2-N5-C6 -174°; C2-N5-C6-C7 94°; N5-C6-C7-F8 178° | 16.96 |

**COCCC(Cc1ccccc1)(OC)OC**

| conformer | shape | energy above the lowest (kJ/mol) |
| --- | --- | --- |
| 1 | C1-O2-C3-C4 -180°; O2-C3-C4-C5 68°; C3-C4-C5-C6 -75°; C4-C5-C6-C7 -58°; C5-C6-C7-C8 101° | 0.00 |
| 2 | C1-O2-C3-C4 177°; O2-C3-C4-C5 158°; C3-C4-C5-C6 76°; C4-C5-C6-C7 -51°; C5-C6-C7-C8 -71° | 2.45 |
| 3 | C1-O2-C3-C4 -177°; O2-C3-C4-C5 -166°; C3-C4-C5-C6 -73°; C4-C5-C6-C7 55°; C5-C6-C7-C8 63° | 7.12 |
| 4 | C1-O2-C3-C4 82°; O2-C3-C4-C5 -165°; C3-C4-C5-C6 -76°; C4-C5-C6-C7 53°; C5-C6-C7-C8 71° | 9.42 |
| 5 | C1-O2-C3-C4 176°; O2-C3-C4-C5 173°; C3-C4-C5-C6 147°; C4-C5-C6-C7 -55°; C5-C6-C7-C8 -63° | 10.81 |